**Calculated bond dissociation enthalpies of CNC1(C#N)CCSC1 (gas phase, 298.15 K, machine-learned potential, ±0.5 kcal/mol)**

bond: radicals formed, bond dissociation enthalpy (kcal/mol)
C-C: CN[C]1CCSC1 + [C]#N, 111.5
C-H: CNC1(C#N)[CH]CSC1 + [H] (hydrogen atom), 100.7
N-H: C[N]C1(C#N)CCSC1 + [H] (hydrogen atom), 96.6
C-H: [CH2]NC1(C#N)CCSC1 + [H] (hydrogen atom), 94.6
C-H: CNC1(C#N)[CH]SCC1 + [H] (hydrogen atom), 92.2
C-H: CNC1(C#N)C[CH]SC1 + [H] (hydrogen atom), 91.9
C-N: [CH3] (methyl radical) + N#CC1([NH])CCSC1, 84.5
C-N: C[NH] + N#C[C]1CCSC1, 73.8